Conformers (calculated, gas phase, atoms numbered as in the SMILES, hydrogens last, machine-learned potential, ±0.1 kcal/mol):

NC(=O)C1(/C=N/[C@H]2[C@H](Br)NCN2C(F)F)CCCCC1

conformer: shape | energy above the lowest (kcal/mol)
- 1: H21-N1-C2-O3 12°; N1-C2-C4-C5 63°; C2-C4-C5-N6 -55°; C5-N6-C7-C8 -106°; C11-N12-C13-F14 60°; C2 on C4 axial; C5 on C4 equatorial; hydrogen bond N1-H···N6 2.15 Å | 0.00
- 2: H21-N1-C2-O3 -164°; N1-C2-C4-C5 -70°; C2-C4-C5-N6 108°; C5-N6-C7-C8 -114°; C11-N12-C13-F14 176°; C2 on C4 axial; C5 on C4 equatorial | 0.38
- 3: H21-N1-C2-O3 -11°; N1-C2-C4-C5 -63°; C2-C4-C5-N6 55°; C5-N6-C7-C8 126°; C11-N12-C13-F14 57°; C2 on C4 axial; C5 on C4 equatorial; hydrogen bond N1-H···N6 2.15 Å | 1.73
- 4: H21-N1-C2-O3 -160°; N1-C2-C4-C5 -64°; C2-C4-C5-N6 69°; C5-N6-C7-C8 103°; C11-N12-C13-F14 53°; C2 on C4 axial; C5 on C4 equatorial; hydrogen bond N1-H···N6 2.25 Å | 3.36
- 5: H21-N1-C2-O3 -160°; N1-C2-C4-C5 -76°; C2-C4-C5-N6 -5°; C5-N6-C7-C8 100°; C11-N12-C13-F14 48°; C2 on C4 axial; C5 on C4 equatorial | 4.63

NC(=O)C1(/C=N/[C@H]2[C@@H](Br)NCN2C(F)F)CCCCC1

- 1: H21-N1-C2-O3 -158°; N1-C2-C4-C5 -68°; C2-C4-C5-N6 67°; C5-N6-C7-C8 -116°; C11-N12-C13-F14 -55°; C2 on C4 axial; C5 on C4 equatorial; hydrogen bond N1-H···N6 2.27 Å | 0.00
- 2: H21-N1-C2-O3 -9°; N1-C2-C4-C5 -66°; C2-C4-C5-N6 84°; C5-N6-C7-C8 113°; C11-N12-C13-F14 -59°; C2 on C4 axial; C5 on C4 equatorial | 1.16
- 3: H21-N1-C2-O3 159°; N1-C2-C4-C5 65°; C2-C4-C5-N6 -76°; C5-N6-C7-C8 124°; C11-N12-C13-F14 -61°; C2 on C4 axial; C5 on C4 equatorial; hydrogen bond N1-H···N6 2.30 Å | 4.08
- 4: H21-N1-C2-O3 -178°; N1-C2-C4-C5 34°; C2-C4-C5-N6 -94°; C5-N6-C7-C8 139°; C11-N12-C13-F14 57°; C2 on C4 equatorial; C5 on C4 axial | 5.28
- 5: H21-N1-C2-O3 7°; N1-C2-C4-C5 178°; C2-C4-C5-N6 -115°; C5-N6-C7-C8 130°; C11-N12-C13-F14 -62°; C2 on C4 equatorial; C5 on C4 axial | 5.57

NC(=O)C1(/C=N\[C@H]2[C@H](Br)NCN2C(F)F)CCCCC1

- 1: H21-N1-C2-O3 14°; N1-C2-C4-C5 128°; C2-C4-C5-N6 -45°; C5-N6-C7-C8 107°; C11-N12-C13-F14 62°; C2 on C4 axial; C5 on C4 equatorial | 0.00
- 2: H21-N1-C2-O3 3°; N1-C2-C4-C5 -55°; C2-C4-C5-N6 -44°; C5-N6-C7-C8 115°; C11-N12-C13-F14 75°; C2 on C4 axial; C5 on C4 equatorial | 2.20

NC(=O)C1(/C=N\[C@H]2[C@@H](Br)NCN2C(F)F)CCCCC1

- 1: H21-N1-C2-O3 -158°; N1-C2-C4-C5 -55°; C2-C4-C5-N6 -43°; C5-N6-C7-C8 129°; C11-N12-C13-F14 66°; C2 on C4 axial; C5 on C4 equatorial | 0.00
- 2: H21-N1-C2-O3 -160°; N1-C2-C4-C5 -62°; C2-C4-C5-N6 -48°; C5-N6-C7-C8 101°; C11-N12-C13-F14 -168°; C2 on C4 axial; C5 on C4 equatorial | 0.57
- 3: H21-N1-C2-O3 -6°; N1-C2-C4-C5 -38°; C2-C4-C5-N6 -52°; C5-N6-C7-C8 122°; C11-N12-C13-F14 47°; C2 on C4 equatorial; C5 on C4 axial | 2.01
- 4: H21-N1-C2-O3 5°; N1-C2-C4-C5 -82°; C2-C4-C5-N6 -174°; C5-N6-C7-C8 116°; C11-N12-C13-F14 -61°; C2 on C4 axial; C5 on C4 equatorial | 6.11

NC(=O)C1(/C=N/[C@H]2[C@H]3CC[C@@H](C#Cc4ncns4)[C@H]32)CCCCC1

- 1: H25-N1-C2-O3 176°; N1-C2-C4-C5 90°; C2-C4-C5-N6 -132°; C5-N6-C7-C8 145°; C2 on C4 axial; C5 on C4 equatorial; hydrogen bond N1-H···N15 2.14 Å | 0.00
- 2: H25-N1-C2-O3 -178°; N1-C2-C4-C5 43°; C2-C4-C5-N6 -88°; C5-N6-C7-C8 143°; C2 on C4 equatorial; C5 on C4 axial; hydrogen bond N1-H···N15 2.27 Å | 0.22
- 3: H25-N1-C2-O3 10°; N1-C2-C4-C5 -42°; C2-C4-C5-N6 98°; C5-N6-C7-C8 150°; C2 on C4 equatorial; C5 on C4 axial | 2.72
- 4: H25-N1-C2-O3 157°; N1-C2-C4-C5 66°; C2-C4-C5-N6 -76°; C5-N6-C7-C8 142°; C2 on C4 axial; C5 on C4 equatorial | 3.70
- 5: H25-N1-C2-O3 -12°; N1-C2-C4-C5 -65°; C2-C4-C5-N6 46°; C5-N6-C7-C8 51°; C2 on C4 axial; C5 on C4 equatorial; hydrogen bond N1-H···N6 2.15 Å | 4.96

NC(=O)C1(/C=N/[C@H]2[C@@H]3CC[C@H](C#Cc4ncns4)[C@@H]32)CCCCC1

- 1: H25-N1-C2-O3 -172°; N1-C2-C4-C5 -50°; C2-C4-C5-N6 75°; C5-N6-C7-C8 151°; C2 on C4 equatorial; C5 on C4 axial; hydrogen bond N1-H···N6 2.22 Å | 0.00
- 2: H25-N1-C2-O3 -7°; N1-C2-C4-C5 -53°; C2-C4-C5-N6 73°; C5-N6-C7-C8 150°; C2 on C4 equatorial; C5 on C4 axial; hydrogen bond N1-H···N6 2.20 Å | 3.02
- 3: H25-N1-C2-O3 -9°; N1-C2-C4-C5 -54°; C2-C4-C5-N6 70°; C5-N6-C7-C8 150°; C2 on C4 equatorial; C5 on C4 axial; hydrogen bond N1-H···N6 2.17 Å | 3.03
- 4: H25-N1-C2-O3 -6°; N1-C2-C4-C5 -52°; C2-C4-C5-N6 71°; C5-N6-C7-C8 -103°; C2 on C4 equatorial; C5 on C4 axial; hydrogen bond N1-H···N6 2.17 Å | 3.37
- 5: H25-N1-C2-O3 -158°; N1-C2-C4-C5 -65°; C2-C4-C5-N6 66°; C5-N6-C7-C8 147°; C2 on C4 axial; C5 on C4 equatorial; hydrogen bond N1-H···N6 2.20 Å | 3.62